## Tautomers (calculated, isolated molecules, 298.15 K, ±1.4 kJ/mol)

tautomer A: tautomer B, ΔH (A to B) (kJ/mol), ΔG (A to B) (kJ/mol), B at equilibrium (%)
- COC(=O)CPCl: COC(O)=CPCl, 102, 102, <1
- COPCC(=O)O: COPC=C(O)O, 76, 78, <1
- CPC(N)=O: CPC(=N)O, 51, 54, <1